Deprotonation enthalpy by substituent (computed, isolated molecules, 298.15 K, machine-learned potential, ±0.4 kcal/mol)

substituent: molecule | product | deprotonation enthalpy (kcal/mol)
carbamoyl: NCNCC(N)=O | NC[N-]CC(N)=O | 371.1
cyano: N#CCNCN | N#CC[N-]CN | 372.4
methoxy: COCNCN | COC[N-]CN | 376.8
acetyl: CC(=O)CNCN | CC(=O)C[N-]CN | 378.5
vinyl: C=CCNCN | C=CC[N-]CN | 382.8
isopropyl: CC(C)CNCN | CC(C)C[N-]CN | 383.8
ethyl: CCCNCN | CCC[N-]CN | 385.3
methyl: CCNCN | CC[N-]CN | 386.2